Calculated bond dissociation enthalpies (gas phase, 298.15 K, machine-learned potential, ±0.02 eV):

CCC1COC(C(=O)OC)C1

bond: radicals formed | bond dissociation enthalpy (eV)
C-C: [CH3] + [CH2]C1COC(C(=O)OC)C1 | 3.880
C-C: [CH2]C + COC(=O)C1C[CH]CO1 | 3.781
C-C: CCC1C[CH]OC1 + CO[C]=O | 3.759
C-O: CCC1COC([C]=O)C1 + C[O] | 4.308
C-O: CCC1COC(C([O])=O)C1 + [CH3] | 3.794
C-H: [CH2]CC1COC(C(=O)OC)C1 + [H] | 4.397
C-H: C[CH]C1COC(C(=O)OC)C1 + [H] | 4.293
C-H: CC[C]1COC(C(=O)OC)C1 + [H] | 4.199
C-H: CCC1[CH]OC(C(=O)OC)C1 + [H] | 4.101
C-H: CCC1CO[C](C(=O)OC)C1 + [H] | 3.634
C-H: [CH2]OC(=O)C1CC(CC)CO1 + [H] | 4.313
C-H: CCC1[CH]C(C(=O)OC)OC1 + [H] | 4.265

CCC1COC(C(C)(C)C)C1

C-C: [CH3] + [CH2]C1COC(C(C)(C)C)C1 | 3.868
C-C: [CH2]C + CC(C)(C)C1C[CH]CO1 | 3.771
C-C: CCC1C[CH]OC1 + C[C](C)C | 3.591
C-C: CCC1COC([C](C)C)C1 + [CH3] | 3.805
C-H: [CH2]CC1COC(C(C)(C)C)C1 + [H] | 4.396
C-H: C[CH]C1COC(C(C)(C)C)C1 + [H] | 4.282
C-H: CC[C]1COC(C(C)(C)C)C1 + [H] | 4.195
C-H: CCC1[CH]OC(C(C)(C)C)C1 + [H] | 4.046
C-H: CCC1CO[C](C(C)(C)C)C1 + [H] | 4.025
C-H: [CH2]C(C)(C)C1CC(CC)CO1 + [H] | 4.407
C-H: CCC1[CH]C(C(C)(C)C)OC1 + [H] | 4.241

CCC1COC(C(C)=O)C1

C-C: [CH3] + [CH2]C1COC(C(C)=O)C1 | 3.874
C-C: [CH2]C + CC(=O)C1C[CH]CO1 | 3.789
C-C: CCC1C[CH]OC1 + C[C]=O | 3.391
C-C: CCC1COC([C]=O)C1 + [CH3] | 3.694
C-H: [CH2]CC1COC(C(C)=O)C1 + [H] | 4.407
C-H: C[CH]C1COC(C(C)=O)C1 + [H] | 4.279
C-H: CC[C]1COC(C(C)=O)C1 + [H] | 4.202
C-H: CCC1[CH]OC(C(C)=O)C1 + [H] | 4.075
C-H: CCC1CO[C](C(C)=O)C1 + [H] | 3.462
C-H: [CH2]C(=O)C1CC(CC)CO1 + [H] | 4.144
C-H: CCC1[CH]C(C(C)=O)OC1 + [H] | 4.262

CCC1COC(C(C)C)C1

C-C: [CH3] + [CH2]C1COC(C(C)C)C1 | 3.868
C-C: [CH2]C + CC(C)C1C[CH]CO1 | 3.755
C-C: CCC1C[CH]OC1 + C[CH]C | 3.650
C-C: C[CH]C1CC(CC)CO1 + [CH3] | 3.883
C-H: [CH2]CC1COC(C(C)C)C1 + [H] | 4.395
C-H: C[CH]C1COC(C(C)C)C1 + [H] | 4.279
C-H: CC[C]1COC(C(C)C)C1 + [H] | 4.180
C-H: CCC1[CH]OC(C(C)C)C1 + [H] | 4.089
C-H: CCC1CO[C](C(C)C)C1 + [H] | 4.032
C-H: CCC1COC([C](C)C)C1 + [H] | 4.234
C-H: [CH2]C(C)C1CC(CC)CO1 + [H] | 4.419
C-H: CCC1[CH]C(C(C)C)OC1 + [H] | 4.275